**Enthalpies of isomers (computed, gas phase, 298.15 K, from a machine-learned potential, ±1 kJ/mol)**

**C6H8O2**

isomer,ΔH relative to the lowest isomer listed (kJ/mol)
C=C/C=C/C(=O)OC,0.0
C=C/C=C\C(=O)OC,6.5

**C15H25N7O**

isomer,ΔH relative to the lowest isomer listed (kJ/mol)
NN[C@@H]1CCC[C@](CNC2CC2)(NC(=O)c2ncncn2)CC1,0.0
NN[C@@H]1CCC[C@@](CNC2CC2)(NC(=O)c2ncncn2)CC1,5.9

**C7H15NO2Si**

isomer,ΔH relative to the lowest isomer listed (kJ/mol)
C/C=N/OC(=O)C[Si](C)(C)C,0.0
C/C=N\OC(=O)C[Si](C)(C)C,3.0

**C18H28N2O2**

isomer,ΔH relative to the lowest isomer listed (kJ/mol)
CCO[C@@]1(C)[C@@H](Oc2cccnn2)CC[C@H]2CCCC[C@@]21C,0.0
CCO[C@@]1(C)[C@@H](Oc2cccnn2)CC[C@@H]2CCCC[C@@]21C,0.9
CCO[C@@]1(C)[C@@H](Oc2cccnn2)CC[C@@H]2CCCC[C@]21C,1.1
CCO[C@@]1(C)[C@H](Oc2cccnn2)CC[C@@H]2CCCC[C@@]21C,4.7

**C13H20N2O3S**

isomer,ΔH relative to the lowest isomer listed (kJ/mol)
CS(=O)(=O)[C@@H]1CCCO[C@H](CNc2ccccc2)N1,0.0
CS(=O)(=O)[C@@H]1CCCO[C@@H](CNc2ccccc2)N1,3.3

**C5H7BrO2S**

isomer,ΔH relative to the lowest isomer listed (kJ/mol)
C[S@@](=O)[C@@H](C=O)/C=C\Br,0.0
C[S@@](=O)[C@H](C=O)/C=C\Br,3.0
C[S@@](=O)[C@H](C=O)/C=C/Br,4.9
C[S@@](=O)[C@@H](C=O)/C=C/Br,5.3

**C7H11NO3**

isomer,ΔH relative to the lowest isomer listed (kJ/mol)
N#CC[C@@H](O)[C@H](O)C[C@@H]1CO1,0.0
N#CC[C@@H](O)[C@H](O)C[C@H]1CO1,2.8
N#CC[C@@H](O)[C@@H](O)C[C@@H]1CO1,4.4
N#CC[C@@H](O)[C@@H](O)C[C@H]1CO1,5.8

**C2H4FNO3**

isomer,ΔH relative to the lowest isomer listed (kJ/mol)
O=C(O)N(O)CF,0.0
CON(F)C(=O)O,215.9
O=[N+]([O-])OCCF,304.7